**Conformers of C=C/C=C(\Oc1ccccc1)C(=O)C(C)(C)C, computed (isolated molecules, atoms numbered as in the SMILES, hydrogens last, ±0.1 kcal/mol)**

conformer	shape	relative energy (kcal/mol)
1	C1-C2-C3-C4 -178°; C3-C4-O5-C6 78°; C4-O5-C6-C7 8°; C3-C4-C12-O13 -13°; C4-C12-C14-C15 -175°	0.00
2	C1-C2-C3-C4 -180°; C3-C4-O5-C6 -97°; C4-O5-C6-C7 -178°; C3-C4-C12-O13 28°; C4-C12-C14-C15 -73°	0.02
3	C1-C2-C3-C4 -179°; C3-C4-O5-C6 -126°; C4-O5-C6-C7 -159°; C3-C4-C12-O13 39°; C4-C12-C14-C15 133°	0.80
4	C1-C2-C3-C4 179°; C3-C4-O5-C6 123°; C4-O5-C6-C7 152°; C3-C4-C12-O13 163°; C4-C12-C14-C15 73°	2.13